Computed geometry (gas phase, Å, at the energy minimum)

CO/C(CC(=O)O)=N/Cc1ccc(C#N)cc1, C12H12N2O3:

29
CO/C(CC(=O)O)=N/Cc1ccc(C#N)cc1
C 2.01 2.62 -2.05
C -1.49 -0.34 3.06
H -1.88 -2.05 0.17
C -1.06 0.89 2.54
C -1.80 -1.39 2.20
N -1.71 -0.65 5.62
H 2.35 -1.08 -2.60
C -0.94 1.04 1.17
H -0.60 1.98 0.76
O 0.62 -2.85 -0.86
C -1.24 -0.01 0.30
C 1.07 0.48 -1.96
H -0.83 1.70 3.21
H 1.79 2.83 -1.01
C 1.34 -0.99 -2.21
H -2.13 -2.34 2.61
C -1.67 -1.22 0.83
H 1.21 3.02 -2.66
H -1.10 -0.82 -1.66
C -1.61 -0.51 4.48
H 1.84 -1.89 0.81
O 1.96 -1.31 0.05
H -2.03 0.67 -1.56
C 1.25 -1.83 -0.96
H 2.97 3.05 -2.33
C -1.13 0.17 -1.20
H 0.65 -1.40 -2.93
N 0.00 1.02 -1.54
O 2.15 1.21 -2.26

Rotational constants (GHz): 0.833, 0.276, 0.244

CO/C(CC(=O)O)=N\Cc1ccc(C#N)cc1, C12H12N2O3:

29
CO/C(CC(=O)O)=N\Cc1ccc(C#N)cc1
C 0.95 1.66 0.86
N 1.47 6.43 1.46
H -2.75 -4.00 0.26
N -0.01 -0.78 -0.31
H 1.63 0.82 0.87
C 1.06 5.36 1.28
H -1.88 -4.08 -1.29
O 2.67 -3.12 -2.40
H -1.47 4.68 0.78
C 0.63 -2.92 -1.24
C 1.93 -2.36 -1.82
H 0.92 -3.75 -0.59
C -1.79 -3.86 -0.23
C -0.41 1.45 0.62
H -2.32 2.39 0.39
H 2.49 3.11 1.26
C -0.95 0.06 0.42
C -0.80 3.83 0.81
H -1.05 -4.53 0.23
C -0.30 -2.00 -0.49
H 1.45 -0.68 -1.14
C 0.56 4.03 1.05
H -1.90 0.11 -0.12
H -1.17 -0.39 1.39
O 2.20 -1.08 -1.66
O -1.45 -2.49 -0.01
C 1.44 2.94 1.08
H 0.10 -3.38 -2.07
C -1.27 2.54 0.59

Rotational constants (GHz): 0.925, 0.199, 0.167